Calculated vibrations of F[C@@H]1C[C@H](Oc2cccnn2)C[C@@H]2NCN[C@@H]12, C11H15FN4O (isolated molecules, harmonic):

Vibrational wavenumbers, cm⁻¹: 39, 51, 56, 94, 133, 166, 188, 214, 236, 255, 294, 319, 386, 402, 432, 468, 507, 531, 548, 572, 625, 643, 664, 709, 755, 796, 827, 841, 860, 885, 899, 940, 951, 994, 997, 1005, 1007, 1024, 1041, 1058, 1067, 1083, 1105, 1117, 1133, 1149, 1166, 1175, 1180, 1184, 1203, 1235, 1247, 1269, 1283, 1302, 1308, 1331, 1338, 1370, 1378, 1384, 1390, 1398, 1413, 1425, 1430, 1467, 1477, 1480, 1497, 1509, 1536, 1601, 1639, 2982, 3005, 3033, 3037, 3052, 3058, 3074, 3102, 3107, 3126, 3196, 3209, 3222, 3502, 3521
Zero-point energy: 167.1 kcal/mol
Entropy at 298.15 K (vibrations below 60 cm^-1 counted as 60): 496.7 J/(mol K)
Rotational constants (GHz): 1.194, 0.223, 0.202